**Conformers (calculated, isolated molecules, atoms numbered as in the SMILES, hydrogens last, ±0.004 eV)**

CC(C)[C@@H]1C[C@@]1(CCO)/C(C#N)=C\[N+](=O)[O-]

conformer: shape | energy above the lowest (eV)
1: C1-C2-C4-C5 153°; C5-C6-C7-C8 82°; C6-C7-C8-O9 -68°; C7-C8-O9-H31 82°; C5-C6-C10-C11 140°; hydrogen bond O9-H···O16 2.06 Å | 0.000
2: C1-C2-C4-C5 151°; C5-C6-C7-C8 74°; C6-C7-C8-O9 65°; C7-C8-O9-H31 -89°; C5-C6-C10-C11 142°; hydrogen bond O9-H···O16 2.01 Å | 0.015
3: C1-C2-C4-C5 -68°; C5-C6-C7-C8 -157°; C6-C7-C8-O9 -70°; C7-C8-O9-H31 164°; C5-C6-C10-C11 123° | 0.082
4: C1-C2-C4-C5 152°; C5-C6-C7-C8 82°; C6-C7-C8-O9 -177°; C7-C8-O9-H31 -68°; C5-C6-C10-C11 141° | 0.109
5: C1-C2-C4-C5 152°; C5-C6-C7-C8 80°; C6-C7-C8-O9 176°; C7-C8-O9-H31 68°; C5-C6-C10-C11 139° | 0.124

CC(C)[C@@H]1C[C@]1(CCO)/C(C#N)=C/[N+](=O)[O-]

1: C1-C2-C4-C5 167°; C5-C6-C7-C8 158°; C6-C7-C8-O9 -58°; C7-C8-O9-H31 98°; C5-C6-C10-C11 -143° | 0.000
2: C1-C2-C4-C5 161°; C5-C6-C7-C8 -86°; C6-C7-C8-O9 174°; C7-C8-O9-H31 173°; C5-C6-C10-C11 -158° | 0.022
3: C1-C2-C4-C5 -68°; C5-C6-C7-C8 161°; C6-C7-C8-O9 78°; C7-C8-O9-H31 -147°; C5-C6-C10-C11 -138° | 0.032
4: C1-C2-C4-C5 161°; C5-C6-C7-C8 -83°; C6-C7-C8-O9 179°; C7-C8-O9-H31 -64°; C5-C6-C10-C11 -157° | 0.053
5: C1-C2-C4-C5 -70°; C5-C6-C7-C8 161°; C6-C7-C8-O9 -50°; C7-C8-O9-H31 -65°; C5-C6-C10-C11 43° | 0.069

CC(C)[C@@H]1C[C@]1(CCO)/C(C#N)=C\[N+](=O)[O-]

1: C1-C2-C4-C5 -72°; C5-C6-C7-C8 -85°; C6-C7-C8-O9 66°; C7-C8-O9-H31 -80°; C5-C6-C10-C11 -148°; hydrogen bond O9-H···O16 2.05 Å | 0.000
2: C1-C2-C4-C5 -65°; C5-C6-C7-C8 -74°; C6-C7-C8-O9 -65°; C7-C8-O9-H31 168°; C5-C6-C10-C11 36° | 0.101
3: C1-C2-C4-C5 165°; C5-C6-C7-C8 -83°; C6-C7-C8-O9 177°; C7-C8-O9-H31 67°; C5-C6-C10-C11 -148° | 0.111
4: C1-C2-C4-C5 -59°; C5-C6-C7-C8 -85°; C6-C7-C8-O9 62°; C7-C8-O9-H31 -87°; C5-C6-C10-C11 48° | 0.127
5: C1-C2-C4-C5 -179°; C5-C6-C7-C8 154°; C6-C7-C8-O9 -67°; C7-C8-O9-H31 84°; C5-C6-C10-C11 58°; hydrogen bond O9-H···O15 2.07 Å | 0.149

CC(C)[C@@H]1C[C@@H]1C

1: C1-C2-C4-C5 154° | 0.000
2: C1-C2-C4-C5 139° | 0.171